Reaction enthalpies from bond strengths (computed, isolated molecules, 298.15 K, bond dissociation enthalpies in kcal/mol, ±0.6 kcal/mol):

NCCCBr + OO (hydrogen peroxide) → NCO + OCCBr
Broken: C-C in NCCCBr 80.8, O-O in OO (hydrogen peroxide) 50.1
Formed: C-O in NCO 92.4, C-O in OCCBr 93.0
ΔH = 130.9 - 185.4 = -54.5 kcal/mol

CS(=O)(=O)c1ccc(N)s1 + ClCl (chlorine) → Nc1ccc(S(=O)(=O)CCl)s1 + Cl (hydrogen chloride)
Broken: C-H in CS(=O)(=O)c1ccc(N)s1 103.4, Cl-Cl in ClCl (chlorine) 57.8
Formed: C-Cl in Nc1ccc(S(=O)(=O)CCl)s1 81.5, H-Cl in Cl (hydrogen chloride) 103.0
ΔH = 161.2 - 184.5 = -23.3 kcal/mol

CC(=O)CN1CC1c1ccc(Cl)cc1 + ClCl (chlorine) → CC(=O)CN1CC1(Cl)c1ccc(Cl)cc1 + Cl (hydrogen chloride)
Broken: C-H in CC(=O)CN1CC1c1ccc(Cl)cc1 97.5, Cl-Cl in ClCl (chlorine) 57.8
Formed: C-Cl in CC(=O)CN1CC1(Cl)c1ccc(Cl)cc1 80.3, H-Cl in Cl (hydrogen chloride) 103.0
ΔH = 155.3 - 183.3 = -28.0 kcal/mol

C=Cc1cnc(Cc2ccccc2)nc1 + C (methane) → CCc1ccccc1 (ethylbenzene) + C=Cc1cncnc1
Broken: C-C in C=Cc1cnc(Cc2ccccc2)nc1 90.5, C-H in C (methane) 104.7
Formed: C-C in CCc1ccccc1 (ethylbenzene) 77.5, C-H in C=Cc1cncnc1 109.3
ΔH = 195.2 - 186.8 = 8.4 kcal/mol